Electron affinities of radicals (computed, gas phase, 298.15 K, machine-learned potential, ±0.5 kcal/mol):

radical: anion | electron affinity (kcal/mol)
C[Si](C)(C)OC=C[O]: C[Si](C)(C)OC=C[O-] | 34.6
[CH2]S(=O)(=O)C=CO[Si](C)(C)C: [CH2-]S(=O)(=O)C=CO[Si](C)(C)C | 50.9
C[Si](C)(C)OC=Cc1ccc([NH])cc1: C[Si](C)(C)OC=Cc1ccc([NH-])cc1 | 40.5